## Bond dissociation enthalpies (calculated, isolated molecules, 298.15 K, machine-learned potential, ±0.5 kcal/mol)

### CSC=CCC1CC1

| bond | radicals formed | bond dissociation enthalpy (kcal/mol) |
| --- | --- | --- |
| C-H | CSC=CCC1[CH]C1 + hydrogen atom ([H]) | 108.9 |
| C-H | CSC=[C]CC1CC1 + hydrogen atom ([H]) | 107.8 |
| C-H | CSC=CC[C]1CC1 + hydrogen atom ([H]) | 106.4 |
| C-H | CS[C]=CCC1CC1 + hydrogen atom ([H]) | 103.2 |
| C-C | [CH]=CSC + [CH2]C1CC1 | 98.5 |
| C-H | [CH2]SC=CCC1CC1 + hydrogen atom ([H]) | 93.7 |
| C-S | C[S] + [CH]=CCC1CC1 | 85.2 |
| C-H | CSC=C[CH]C1CC1 + hydrogen atom ([H]) | 81.3 |
| C-C | [CH2]C=CSC + [CH]1CC1 | 80.8 |
| C-S | methyl radical ([CH3]) + [S]C=CCC1CC1 | 66.2 |

### CSC=CCC=O

| bond | radicals formed | bond dissociation enthalpy (kcal/mol) |
| --- | --- | --- |
| C-H | CSC=[C]CC=O + hydrogen atom ([H]) | 109.3 |
| C-H | CS[C]=CCC=O + hydrogen atom ([H]) | 104.1 |
| C-C | [CH]=CSC + [CH2]C=O | 94.7 |
| C-H | [CH2]SC=CCC=O + hydrogen atom ([H]) | 94.5 |
| C-H | CSC=CC[C]=O + hydrogen atom ([H]) | 89.6 |
| C-S | C[S] + [CH]=CCC=O | 86.0 |
| C-H | CSC=C[CH]C=O + hydrogen atom ([H]) | 75.6 |
| C-S | methyl radical ([CH3]) + O=CCC=C[S] | 67.1 |
| C-C | [CH2]C=CSC + formyl radical ([CH]=O) | 66.0 |

### CSC=CCCc1ccccc1

| bond | radicals formed | bond dissociation enthalpy (kcal/mol) |
| --- | --- | --- |
| C-H | CSC=CCCc1cc[c]cc1 + hydrogen atom ([H]) | 112.8 |
| C-H | CSC=CCCc1[c]cccc1 + hydrogen atom ([H]) | 112.6 |
| C-H | CSC=CCCc1c[c]ccc1 + hydrogen atom ([H]) | 112.5 |
| C-H | CSC=[C]CCc1ccccc1 + hydrogen atom ([H]) | 107.2 |
| C-C | [CH2]CC=CSC + phenyl radical ([c]1ccccc1) | 103.8 |
| C-C | [CH]=CSC + [CH2]Cc1ccccc1 | 102.7 |
| C-H | CS[C]=CCCc1ccccc1 + hydrogen atom ([H]) | 102.1 |
| C-H | [CH2]SC=CCCc1ccccc1 + hydrogen atom ([H]) | 94.4 |
| C-H | CSC=CC[CH]c1ccccc1 + hydrogen atom ([H]) | 88.2 |
| C-S | C[S] + [CH]=CCCc1ccccc1 | 86.0 |
| C-H | CSC=C[CH]Cc1ccccc1 + hydrogen atom ([H]) | 83.7 |
| C-S | methyl radical ([CH3]) + [S]C=CCCc1ccccc1 | 66.8 |
| C-C | [CH2]C=CSC + benzyl radical ([CH2]c1ccccc1) | 60.6 |

### CSC=CCF

| bond | radicals formed | bond dissociation enthalpy (kcal/mol) |
| --- | --- | --- |
| C-H | CSC=[C]CF + hydrogen atom ([H]) | 110.0 |
| C-H | CS[C]=CCF + hydrogen atom ([H]) | 103.4 |
| C-C | [CH]=CSC + [CH2]F | 102.5 |
| C-H | [CH2]SC=CCF + hydrogen atom ([H]) | 94.3 |
| C-F | [CH2]C=CSC + fluorine atom ([F]) | 94.0 |
| C-S | C[S] + [CH]=CCF | 85.6 |
| C-H | CSC=C[CH]F + hydrogen atom ([H]) | 81.7 |
| C-S | methyl radical ([CH3]) + FCC=C[S] | 67.5 |

### CSC=CCNC(C)=O

| bond | radicals formed | bond dissociation enthalpy (kcal/mol) |
| --- | --- | --- |
| C-H | CSC=[C]CNC(C)=O + hydrogen atom ([H]) | 109.5 |
| N-H | CSC=CC[N]C(C)=O + hydrogen atom ([H]) | 107.6 |
| C-H | CS[C]=CCNC(C)=O + hydrogen atom ([H]) | 103.0 |
| C-H | [CH2]C(=O)NCC=CSC + hydrogen atom ([H]) | 98.5 |
| C-N | CSC=CC[NH] + acetyl radical (C[C]=O) | 96.0 |
| C-C | [CH]=CSC + [CH2]NC(C)=O | 94.6 |
| C-H | [CH2]SC=CCNC(C)=O + hydrogen atom ([H]) | 93.9 |
| C-C | CSC=CCN[C]=O + methyl radical ([CH3]) | 88.0 |
| C-S | C[S] + [CH]=CCNC(C)=O | 85.0 |
| C-H | CSC=C[CH]NC(C)=O + hydrogen atom ([H]) | 77.8 |
| C-N | [CH2]C=CSC + CC([NH])=O | 77.4 |
| C-S | methyl radical ([CH3]) + CC(=O)NCC=C[S] | 66.6 |

### CSC=CC[N+](=O)[O-]

| bond | radicals formed | bond dissociation enthalpy (kcal/mol) |
| --- | --- | --- |
| C-H | CSC=[C]C[N+](=O)[O-] + hydrogen atom ([H]) | 111.4 |
| C-H | CS[C]=CC[N+](=O)[O-] + hydrogen atom ([H]) | 103.3 |
| C-C | [CH]=CSC + [CH2][N+](=O)[O-] | 101.2 |
| C-H | [CH2]SC=CC[N+](=O)[O-] + hydrogen atom ([H]) | 94.8 |
| C-S | C[S] + [CH]=CC[N+](=O)[O-] | 85.9 |
| C-H | CSC=C[CH][N+](=O)[O-] + hydrogen atom ([H]) | 79.6 |
| C-S | methyl radical ([CH3]) + O=[N+]([O-])CC=C[S] | 68.5 |
| C-N | [CH2]C=CSC + O=[N+][O-] | 42.9 |